**Reaction enthalpies from bond strengths, computed (gas phase, 298.15 K, bond dissociation enthalpies in kcal/mol, ±0.5 kcal/mol)**

COC(C)CC(C)(C)C + hydrogen chloride, Cl → chloromethane, CCl + COCCC(C)(C)C; broken C-C in COC(C)CC(C)(C)C 84.2, Cl-H in hydrogen chloride, Cl 103.0; formed C-Cl in chloromethane, CCl 83.6, C-H in COCCC(C)(C)C 93.9; ΔH 187.2 - 177.5 = 9.7 kcal/mol

COC(C)CC(C)C + chlorine, ClCl → chloromethane, CCl + COC(Cl)CC(C)C; broken C-C in COC(C)CC(C)C 85.7, Cl-Cl in chlorine, ClCl 57.8; formed C-Cl in chloromethane, CCl 83.6, C-Cl in COC(Cl)CC(C)C 84.7; ΔH 143.5 - 168.3 = -24.8 kcal/mol